## Computed deprotonation enthalpies (isolated molecules, 298.15 K, machine-learned potential, ±2 kJ/mol)

### C#Cc1ccc(O)cc1Cl

ion formed           atom  deprotonation enthalpy (kJ/mol)
C#Cc1ccc([O-])cc1Cl  O     1400.1
[C-]#Cc1ccc(O)cc1Cl  C     1545.2

### CC#CC1COC(=O)C1C(=O)OC

ion formed                 atom  deprotonation enthalpy (kJ/mol)
CC#CC1COC(=O)[C-]1C(=O)OC  C     1436.5

### NC(=O)CNCC(N)=O

ion formed           atom  deprotonation enthalpy (kJ/mol)
[NH-]C(=O)CNCC(N)=O  N     1432.0
NC(=O)[CH-]NCC(N)=O  C     1491.0
NC(=O)C[N-]CC(N)=O   N     1511.1